**Computed tautomeric equilibria (gas phase, 298.15 K, ±0.018 eV)**

| tautomer A | tautomer B | ΔH (A to B) (eV) | ΔG (A to B) (eV) |
| --- | --- | --- | --- |
| CP(C)C=CO | CP(C)CC=O | -0.227 | -0.232 |
| CS(=O)(=O)C(=O)C=CO | CS(=O)(=O)C(=O)CC=O | 0.199 | 0.143 |
| CS(=O)(=O)C(O)=CC=O | CS(=O)(=O)C(=O)CC=O | 0.002 | -0.070 |